Reaction enthalpies from bond strengths, computed (gas phase, 298.15 K, bond dissociation enthalpies in kJ/mol, ±1.9 kJ/mol)

CN(CCl)C(=O)CS + hydrogen, [H][H] → methanethiol, CS + CN(C=O)CCl
Broken: C-C in CN(CCl)C(=O)CS 333.5, H-H in hydrogen, [H][H] 435.4
Formed: C-H in methanethiol, CS 396.7, C-H in CN(C=O)CCl 396.9
ΔH = 768.9 - 793.6 = -24.7 kJ/mol

FC(F)CCl + chloromethane, CCl → CCC(F)F + chlorine, ClCl
Broken: C-Cl in FC(F)CCl 350.5, C-Cl in chloromethane, CCl 349.7
Formed: C-C in CCC(F)F 387.5, Cl-Cl in chlorine, ClCl 242.0
ΔH = 700.2 - 629.5 = 70.7 kJ/mol

CCc1cc(F)no1 + chloromethane, CCl → ethane, CC + Fc1cc(CCl)on1
Broken: C-C in CCc1cc(F)no1 326.9, C-Cl in chloromethane, CCl 349.7
Formed: C-C in ethane, CC 376.5, C-Cl in Fc1cc(CCl)on1 284.8
ΔH = 676.6 - 661.3 = 15.3 kJ/mol